One bond to hydrogen stretched or pressed: computed positions (Å) and forces (eV/Å, ±0.009); atoms in the order of the SMILES, hydrogens last

molecule	bond	relaxed length (Å)	length (Å)	force on H, away from its neighbour (eV/Å)	energy above the relaxed shape (eV)
COC(=O)C[S@@](C)=O	C7–H15	1.086	0.955	6.529	0.376

COC(=O)C[S@@](C)=O:

atom x y z Fx Fy Fz
C1 0.115 1.870 -2.016 0.011 0.018 0.010
O2 -0.163 1.661 -0.625 -0.011 -0.004 0.002
C3 -0.603 0.439 -0.328 0.003 -0.061 -0.064
O4 -0.830 -0.422 -1.143 0.019 0.031 0.059
C5 -0.742 0.259 1.156 0.015 0.026 0.030
S6 0.719 -0.615 1.823 0.020 0.055 0.104
C7 0.392 -2.220 1.091 0.523 -0.627 6.214
O8 1.904 -0.063 1.129 -0.015 -0.025 -0.012
H9 0.874 1.168 -2.349 0.002 0.000 0.001
H10 -0.787 1.735 -2.605 -0.007 -0.002 -0.003
H11 0.476 2.889 -2.086 -0.004 -0.011 -0.008
H12 -1.623 -0.332 1.396 -0.011 -0.004 -0.007
H13 -0.765 1.218 1.666 -0.004 -0.015 -0.005
H14 1.246 -2.838 1.357 -0.021 0.005 0.077
H15 0.314 -2.130 0.143 -0.532 0.624 -6.477
H16 -0.518 -2.632 1.523 0.014 -0.006 0.081